**Geometry and vibrations of N#Cc1ccc([SiH2]Cc2ccccc2)cc1, C14H13NSi, calculated (gas phase, Å, at the energy minimum)**

29
C14H13NSi
H 2.9875 0.3565 -0.9109
C -0.9886 3.1895 1.0604
Si -1.8818 -0.7142 -1.3167
H 1.0520 1.2954 2.9850
N 5.1767 -2.3427 -0.8246
H -2.4891 -1.1125 1.0350
H 0.7090 3.6501 2.2949
C 0.9007 -0.1216 -1.1127
C 2.6582 -1.7616 -1.0354
H 2.0451 -3.8133 -1.1846
C -0.0634 -1.1315 -1.2413
H -2.6097 -1.8980 -1.8224
H -1.1492 4.2148 0.7577
H -2.6380 2.4444 -0.0897
C -1.6477 0.8590 0.9675
C 0.3708 -2.4621 -1.2668
H 0.5967 0.9173 -1.0838
H -0.4376 -0.4725 2.1357
C 1.7178 -2.7839 -1.1647
H -2.0813 0.4281 -2.2324
C -1.8304 2.1900 0.5853
C 0.2456 1.5522 2.3124
H -0.3510 -3.2621 -1.3707
C 2.2499 -0.4263 -1.0112
C -0.5985 0.5554 1.8362
C -2.5056 -0.2315 0.3912
H -3.5454 0.0908 0.3047
C 4.0522 -2.0836 -0.9223
C 0.0552 2.8738 1.9242

Vibrational wavenumbers, cm⁻¹: 21, 26, 47, 70, 82, 125, 141, 211, 223, 278, 336, 338, 396, 410, 427, 486, 494, 547, 556, 568, 597, 628, 651, 678, 697, 711, 738, 765, 790, 806, 833, 843, 857, 865, 889, 926, 953, 981, 986, 996, 1004, 1018, 1042, 1050, 1079, 1126, 1129, 1136, 1173, 1180, 1201, 1203, 1227, 1240, 1288, 1329, 1340, 1362, 1419, 1453, 1487, 1531, 1534, 1587, 1629, 1646, 1651, 2236, 2244, 2280, 3041, 3095, 3168, 3171, 3172, 3174, 3186, 3195, 3206, 3207, 3208
Zero-point energy: 141.0 kcal/mol
Entropy at 298.15 K (vibrations below 60 cm^-1 counted as 60): 508.3 J/(mol K)
Rotational constants (GHz): 0.765, 0.311, 0.244